**Calculated bonds broken and formed (gas phase, 298.15 K, bond dissociation enthalpies in kJ/mol, from a machine-learned potential, ±2 kJ/mol)**

CC(=O)C1CCCCC1C1CC1 + C → CC(=O)C1CCCCC1C + C1CC1
Broken: C-C in CC(=O)C1CCCCC1C1CC1 414.3, C-H in C 438.0
Formed: C-C in CC(=O)C1CCCCC1C 374.0, C-H in C1CC1 454.7
ΔH = 852.3 - 828.7 = 23.6 kJ/mol

CC(=O)C1CCCCC1CO + CCl → CC1CCCCC1CO + CC(=O)Cl
Broken: C-C in CC(=O)C1CCCCC1CO 352.4, C-Cl in CCl 349.7
Formed: C-C in CC1CCCCC1CO 369.6, C-Cl in CC(=O)Cl 352.4
ΔH = 702.1 - 722.0 = -19.9 kJ/mol